## Enthalpies of homolysis (computed, gas phase, 298.15 K, from a machine-learned potential, ±2 kJ/mol)

### C#CC1CC(S(C)(=O)=O)CO1

bond: radicals formed | enthalpy of homolysis (kJ/mol)
- C-H: [C]#CC1CC(S(C)(=O)=O)CO1 + hydrogen atom, [H] | 557.5
- C-C: [C]#C + CS(=O)(=O)C1C[CH]OC1 | 493.6
- C-H: C#CC1CC(S([CH2])(=O)=O)CO1 + hydrogen atom, [H] | 436.5
- C-H: C#CC1C[C](S(C)(=O)=O)CO1 + hydrogen atom, [H] | 410.8
- C-H: C#CC1[CH]C(S(C)(=O)=O)CO1 + hydrogen atom, [H] | 410.3
- C-H: C#CC1CC(S(C)(=O)=O)[CH]O1 + hydrogen atom, [H] | 393.1
- C-H: C#C[C]1CC(S(C)(=O)=O)CO1 + hydrogen atom, [H] | 346.7
- C-S: C#CC1CC([S](=O)=O)CO1 + methyl radical, [CH3] | 301.8
- C-S: C#CC1C[CH]CO1 + C[S](=O)=O | 293.6

### C#CC1CC(S)CO1

- C-H: [C]#CC1CC(S)CO1 + hydrogen atom, [H] | 555.3
- C-C: [C]#C + SC1C[CH]OC1 | 491.9
- C-H: C#CC1[CH]C(S)CO1 + hydrogen atom, [H] | 410.2
- C-H: C#CC1C[C](S)CO1 + hydrogen atom, [H] | 389.3
- C-H: C#CC1CC(S)[CH]O1 + hydrogen atom, [H] | 388.8
- S-H: C#CC1CC([S])CO1 + hydrogen atom, [H] | 368.7
- C-H: C#C[C]1CC(S)CO1 + hydrogen atom, [H] | 346.9
- C-S: C#CC1C[CH]CO1 + sulfanyl radical, [SH] | 303.4

### C#CC1CC([N+](=O)[O-])CO1

- C-H: [C]#CC1CC([N+](=O)[O-])CO1 + hydrogen atom, [H] | 556.7
- C-C: [C]#C + O=[N+]([O-])C1C[CH]OC1 | 495.0
- C-H: C#CC1[CH]C([N+](=O)[O-])CO1 + hydrogen atom, [H] | 418.7
- C-H: C#CC1C[C]([N+](=O)[O-])CO1 + hydrogen atom, [H] | 396.0
- C-H: C#CC1CC([N+](=O)[O-])[CH]O1 + hydrogen atom, [H] | 387.1
- C-H: C#C[C]1CC([N+](=O)[O-])CO1 + hydrogen atom, [H] | 351.6
- C-N: C#CC1C[CH]CO1 + O=[N+][O-] | 248.3

### C#CC1CC(c2ccccc2)CO1

- C-H: [C]#CC1CC(c2ccccc2)CO1 + hydrogen atom, [H] | 554.2
- C-C: [C]#C + [CH]1CC(c2ccccc2)CO1 | 494.7
- C-H: C#CC1CC(c2cc[c]cc2)CO1 + hydrogen atom, [H] | 472.7
- C-H: C#CC1CC(c2c[c]ccc2)CO1 + hydrogen atom, [H] | 470.8
- C-H: C#CC1CC(c2[c]cccc2)CO1 + hydrogen atom, [H] | 470.4
- C-C: C#CC1C[CH]CO1 + phenyl radical, [c]1ccccc1 | 422.4
- C-H: C#CC1[CH]C(c2ccccc2)CO1 + hydrogen atom, [H] | 413.3
- C-H: C#CC1CC(c2ccccc2)[CH]O1 + hydrogen atom, [H] | 395.3
- C-H: C#CC1C[C](c2ccccc2)CO1 + hydrogen atom, [H] | 357.2
- C-H: C#C[C]1CC(c2ccccc2)CO1 + hydrogen atom, [H] | 346.0